Enthalpies of isomers, computed (isolated molecules, 298.15 K)

C12H22OS (±1 kJ/mol)

isomer,ΔH relative to the lowest isomer listed (kJ/mol)
C[C@@H](C1CCOCC1)[C@H]1CCC[C@H]1S,0.0
C[C@@H](C1CCOCC1)[C@@H]1CCC[C@@H]1S,0.9
C[C@@H](C1CCOCC1)[C@H]1CCC[C@@H]1S,2.0
C[C@@H](C1CCOCC1)[C@@H]1CCC[C@H]1S,3.6

C15H24O2 (±1.1 kJ/mol)

isomer,ΔH relative to the lowest isomer listed (kJ/mol)
O=C(OC1CCCCCC1)[C@@H]1CCC[C@@H]2C[C@@H]21,0.0
O=C(OC1CCCCCC1)[C@@H]1CCC[C@H]2C[C@H]21,2.3
O=C(OC1CCCCCC1)[C@@H]1CCC[C@H]2C[C@@H]21,118.4
O=C(OC1CCCCCC1)[C@@H]1CCC[C@@H]2C[C@H]21,120.2

C6H15OPS (±1.7 kJ/mol)

isomer,ΔH relative to the lowest isomer listed (kJ/mol)
CS[C@@H](CO)CP(C)C,0.0
COCCSCP(C)C,46.4

C13H19F3N4O3 (±4 kJ/mol)

isomer,ΔH relative to the lowest isomer listed (kJ/mol)
CN[C@@]1(NC(=O)NC2CCCCC2)CO[C@]1(C#N)OC(F)(F)F,0.0
CCO[C@@H]1C[C@@H](Oc2ncc(NC)cc2OC(F)(F)F)NCN1,15.2

C10H20 (±1.9 kJ/mol)

isomer,ΔH relative to the lowest isomer listed (kJ/mol)
CC(C)[C@H]1CC[C@H](C)CC1,0.0
CC[C@H]1CC[C@H](CC)CC1,3.9
C[C@@H]1CC[C@H](C(C)(C)C)C1,14.5
CC[C@@H]1CC[C@H](C(C)C)C1,20.5

C8H13N5O3S (±1.1 kJ/mol)

isomer,ΔH relative to the lowest isomer listed (kJ/mol)
CCO/C(=C\c1ncnc(NC)n1)S(N)(=O)=O,0.0
CCO/C(=C/c1ncnc(NC)n1)S(N)(=O)=O,5.9

C3H9FN2 (±1.2 kJ/mol)

isomer,ΔH relative to the lowest isomer listed (kJ/mol)
NC(N)CCF,0.0
NCC(F)CN,9.7
NC[C@@H](N)CF,13.5
NCCNCF,16.8

C11H12N6O4S (±1.3 kJ/mol)

isomer,ΔH relative to the lowest isomer listed (kJ/mol)
N[C@@H]1C[C@@H](S(=O)(=O)c2nnno2)C[C@@H]1C(=O)c1cnccn1,0.0
N[C@@H]1C[C@H](S(=O)(=O)c2nnno2)C[C@H]1C(=O)c1cnccn1,0.7
N[C@@H]1C[C@@H](S(=O)(=O)c2nnno2)C[C@H]1C(=O)c1cnccn1,1.3
N[C@@H]1C[C@H](S(=O)(=O)c2nnno2)C[C@@H]1C(=O)c1cnccn1,1.4